Vibrations of CC[C@@H]1C[C@H](C(=O)O)CCC1=O, C9H14O3 (computed, isolated molecules, harmonic)

Frequencies (harmonic, cm-1): 32, 64, 95, 120, 149, 170, 207, 237, 288, 298, 349, 386, 449, 457, 488, 577, 602, 642, 702, 729, 757, 797, 845, 878, 916, 941, 990, 996, 1045, 1047, 1082, 1117, 1132, 1138, 1150, 1170, 1198, 1244, 1265, 1285, 1297, 1309, 1319, 1351, 1367, 1375, 1381, 1409, 1416, 1427, 1481, 1485, 1496, 1506, 1510, 1519, 1774, 1815, 2995, 3024, 3034, 3036, 3038, 3038, 3058, 3084, 3098, 3108, 3112, 3125, 3134, 3772
Zero-point energy: 585.7 kJ/mol
Entropy at 298.15 K (vibrations below 60 cm^-1 counted as 60): 452.6 J/(mol K)
Rotational constants (GHz): 1.700, 0.552, 0.452